## Conformers, computed (gas phase, atoms numbered as in the SMILES, hydrogens last, ±0.1 kcal/mol)

### FC/C=C/C1CCC1

conformer: shape | ΔE (kcal/mol)
- 1: F1-C2-C3-C4 -120°; C3-C4-C5-C6 128° | 0.00
- 2: F1-C2-C3-C4 -119°; C3-C4-C5-C6 -132° | 0.96
- 3: F1-C2-C3-C4 117°; C3-C4-C5-C6 107° | 1.32
- 4: F1-C2-C3-C4 -121°; C3-C4-C5-C6 49° | 1.92

### FC/C=C/[C@H]1CO1

- 1: F1-C2-C3-C4 120°; C3-C4-C5-C6 152° | 0.00
- 2: F1-C2-C3-C4 -120°; C3-C4-C5-C6 -69° | 0.50
- 3: F1-C2-C3-C4 122°; C3-C4-C5-C6 -70° | 0.66